Calculated geometry and vibrations (isolated molecules, Å, at the energy minimum):

CC(C)(C)C(=O)CC(F)(F)F, C7H11F3O:

Frequencies (harmonic, cm-1): 27, 44, 103, 133, 194, 215, 229, 260, 285, 299, 342, 352, 365, 369, 446, 529, 536, 586, 610, 660, 803, 867, 872, 926, 955, 961, 968, 1027, 1042, 1084, 1139, 1178, 1244, 1265, 1288, 1311, 1327, 1402, 1406, 1408, 1433, 1458, 1487, 1491, 1493, 1509, 1515, 1526, 1777, 3034, 3035, 3044, 3078, 3111, 3111, 3116, 3119, 3120, 3135, 3139
Zero-point energy: 109.8 kcal/mol
Entropy at 298.15 K (vibrations below 60 cm^-1 counted as 60): 447.6 J/(mol K)
Rotational constants (GHz): 2.068, 0.620, 0.589

22
C7H11F3O
C -1.330 -1.296 0.224
C -0.416 -0.490 -0.701
C 0.034 -1.355 -1.872
C -1.164 0.741 -1.229
C 0.814 0.007 0.055
O 1.928 -0.064 -0.405
C 0.574 0.617 1.431
C 1.692 1.508 1.909
F 1.961 2.481 1.036
F 1.335 2.102 3.061
F 2.818 0.842 2.148
H -2.183 -1.663 -0.346
H -0.809 -2.160 0.639
H -1.718 -0.698 1.048
H 0.685 -0.798 -2.541
H -0.839 -1.694 -2.429
H 0.584 -2.228 -1.523
H -2.024 0.415 -1.813
H -1.532 1.377 -0.423
H -0.520 1.339 -1.873
H -0.342 1.204 1.443
H 0.453 -0.185 2.159

CC(C)(C)C(=O)C[Si](C)(C)C, C9H20OSi:

Frequencies (harmonic, cm-1): 31, 45, 70, 112, 155, 162, 167, 178, 188, 201, 213, 216, 229, 257, 268, 272, 295, 348, 362, 373, 452, 555, 592, 642, 680, 689, 701, 712, 724, 740, 808, 824, 859, 874, 878, 885, 955, 959, 966, 1022, 1037, 1082, 1127, 1208, 1244, 1264, 1288, 1288, 1295, 1320, 1398, 1405, 1429, 1450, 1456, 1461, 1462, 1468, 1472, 1479, 1485, 1489, 1494, 1506, 1513, 1525, 1734, 3026, 3026, 3028, 3031, 3034, 3042, 3044, 3106, 3108, 3108, 3108, 3109, 3110, 3111, 3114, 3116, 3118, 3121, 3126, 3133
Zero-point energy: 169.8 kcal/mol
Entropy at 298.15 K (vibrations below 60 cm^-1 counted as 60): 521.0 J/(mol K)
Rotational constants (GHz): 1.557, 0.551, 0.522

31
C9H20OSi
C 0.562 -0.727 2.075
C 1.417 -1.167 0.884
C 1.519 -2.686 0.860
C 2.818 -0.557 1.005
C 0.802 -0.673 -0.428
O 0.565 -1.445 -1.337
C 0.505 0.795 -0.586
Si -1.325 1.122 -0.959
C -1.625 2.950 -0.720
C -2.409 0.146 0.206
C -1.678 0.627 -2.718
H 1.021 -1.084 2.998
H 0.478 0.357 2.144
H -0.442 -1.147 2.015
H 2.137 -3.023 0.031
H 1.961 -3.038 1.793
H 0.537 -3.141 0.746
H 3.295 -0.921 1.915
H 2.784 0.531 1.054
H 3.441 -0.844 0.157
H 1.051 1.145 -1.467
H 0.836 1.384 0.267
H -2.655 3.209 -0.972
H -1.451 3.250 0.315
H -0.968 3.545 -1.356
H -2.236 -0.926 0.096
H -3.461 0.334 -0.015
H -2.234 0.415 1.248
H -1.400 -0.414 -2.878
H -1.109 1.238 -3.420
H -2.737 0.746 -2.952

CC(C)(C)CC(=O)C#N, C7H11NO:

Frequencies (harmonic, cm-1): 37, 75, 152, 170, 234, 266, 278, 287, 314, 317, 390, 396, 434, 454, 604, 653, 766, 807, 921, 938, 954, 958, 966, 1049, 1063, 1120, 1226, 1244, 1271, 1320, 1343, 1407, 1412, 1438, 1478, 1488, 1491, 1492, 1514, 1518, 1522, 1758, 2262, 3028, 3030, 3035, 3048, 3105, 3107, 3108, 3109, 3113, 3114, 3120
Zero-point energy: 105.4 kcal/mol
Entropy at 298.15 K (vibrations below 60 cm^-1 counted as 60): 410.9 J/(mol K)
Rotational constants (GHz): 2.556, 1.135, 0.963

20
C7H11NO
C -1.702 0.394 -0.887
C -0.282 0.264 -0.343
C -0.092 1.239 0.817
C 0.720 0.574 -1.451
C -0.114 -1.200 0.130
C 1.217 -1.465 0.771
O 2.217 -1.787 0.178
C 1.270 -1.299 2.243
N 1.274 -1.176 3.394
H -2.440 0.198 -0.108
H -1.870 1.403 -1.265
H -1.874 -0.306 -1.706
H -0.303 2.255 0.482
H 0.930 1.225 1.196
H -0.764 1.009 1.645
H 0.578 1.597 -1.801
H 1.748 0.474 -1.107
H 0.583 -0.097 -2.300
H -0.194 -1.864 -0.730
H -0.905 -1.438 0.843

CC(C)(C)CC(=O)CC(=O)O, C8H14O3:

Frequencies (harmonic, cm-1): 19, 43, 71, 125, 182, 226, 248, 258, 289, 308, 326, 369, 393, 406, 416, 430, 507, 582, 622, 713, 754, 844, 872, 904, 923, 942, 953, 955, 964, 967, 1051, 1062, 1119, 1184, 1217, 1247, 1268, 1278, 1316, 1334, 1374, 1406, 1410, 1432, 1436, 1463, 1483, 1488, 1491, 1493, 1513, 1518, 1523, 1740, 1838, 3024, 3027, 3036, 3038, 3044, 3098, 3103, 3106, 3107, 3109, 3112, 3127, 3136, 3478
Zero-point energy: 134.1 kcal/mol
Entropy at 298.15 K (vibrations below 60 cm^-1 counted as 60): 452.4 J/(mol K)
Rotational constants (GHz): 2.107, 0.592, 0.544

25
C8H14O3
C -2.042 0.091 -1.742
C -0.706 0.276 -1.025
C 0.374 0.615 -2.049
C -0.830 1.415 -0.015
C -0.376 -1.060 -0.316
C 0.847 -0.977 0.552
O 1.968 -1.070 0.078
C 0.633 -0.795 2.038
C 1.750 -0.157 2.856
O 1.516 0.364 3.911
O 2.983 -0.242 2.360
H -1.987 -0.726 -2.462
H -2.840 -0.132 -1.032
H -2.311 0.999 -2.280
H 0.113 1.539 -2.566
H 0.464 -0.177 -2.794
H 1.348 0.748 -1.583
H -1.122 2.332 -0.526
H 0.115 1.612 0.495
H -1.589 1.199 0.739
H -1.233 -1.360 0.291
H -0.198 -1.823 -1.075
H -0.283 -0.245 2.236
H 0.478 -1.800 2.446
H 2.929 -0.626 1.462

CC(C)(C)CC(=O)CN, C7H15NO:

Frequencies (harmonic, cm-1): 47, 64, 107, 151, 196, 229, 256, 276, 298, 299, 315, 377, 395, 417, 434, 534, 668, 748, 802, 901, 914, 942, 950, 953, 957, 966, 1045, 1058, 1107, 1148, 1173, 1214, 1249, 1276, 1314, 1348, 1378, 1398, 1403, 1407, 1432, 1461, 1479, 1487, 1492, 1492, 1511, 1516, 1523, 1680, 1769, 3021, 3023, 3024, 3031, 3034, 3076, 3089, 3096, 3101, 3102, 3104, 3108, 3131, 3503, 3577
Zero-point energy: 135.2 kcal/mol
Entropy at 298.15 K (vibrations below 60 cm^-1 counted as 60): 429.9 J/(mol K)
Rotational constants (GHz): 2.923, 0.924, 0.860

24
C7H15NO
C 1.808 0.337 -1.081
C 1.124 -0.109 0.209
C 2.117 -0.901 1.056
C 0.661 1.118 0.993
C -0.072 -1.036 -0.100
C -1.216 -0.336 -0.798
O -1.159 -0.005 -1.963
C -2.464 -0.080 0.031
N -3.504 0.694 -0.609
H 1.128 0.893 -1.723
H 2.664 0.970 -0.847
H 2.167 -0.526 -1.644
H 1.665 -1.219 1.997
H 2.459 -1.790 0.525
H 2.990 -0.291 1.289
H 0.154 0.830 1.916
H 1.518 1.737 1.261
H -0.019 1.734 0.403
H -0.431 -1.469 0.837
H 0.270 -1.849 -0.742
H -2.855 -1.062 0.315
H -2.167 0.396 0.968
H -3.666 0.323 -1.537
H -3.175 1.639 -0.759

CC(C)(C)CC(=O)O, C6H12O2:

Frequencies (harmonic, cm-1): 36, 115, 185, 228, 264, 283, 310, 331, 333, 397, 399, 501, 526, 652, 658, 778, 882, 913, 951, 956, 966, 979, 1056, 1071, 1146, 1202, 1249, 1297, 1322, 1324, 1401, 1403, 1412, 1435, 1456, 1486, 1494, 1499, 1512, 1517, 1532, 1817, 3023, 3028, 3031, 3038, 3077, 3096, 3098, 3100, 3107, 3135, 3138, 3772
Zero-point energy: 110.0 kcal/mol
Entropy at 298.15 K (vibrations below 60 cm^-1 counted as 60): 388.5 J/(mol K)
Rotational constants (GHz): 3.419, 1.316, 1.208

20
C6H12O2
C 0.129 1.175 -1.564
C 0.216 0.446 -0.224
C 1.665 0.028 0.020
C -0.255 1.387 0.884
C -0.696 -0.779 -0.323
C -0.785 -1.670 0.887
O -0.218 -1.542 1.940
O -1.626 -2.703 0.651
H 0.460 0.534 -2.383
H -0.894 1.493 -1.774
H 0.763 2.062 -1.554
H 2.011 -0.642 -0.770
H 2.310 0.907 0.017
H 1.775 -0.477 0.976
H 0.360 2.288 0.892
H -0.186 0.914 1.860
H -1.290 1.693 0.717
H -0.383 -1.415 -1.155
H -1.718 -0.470 -0.557
H -1.636 -3.229 1.460